Computed conformers (isolated molecules, atoms numbered as in the SMILES, hydrogens last, machine-learned potential, ±0.1 kcal/mol):

C=C[C@H](OC(=O)C[Si](C)(C)C)Oc1ccccc1

| conformer | shape | relative energy (kcal/mol) |
| --- | --- | --- |
| 1 | C1-C2-C3-O4 124°; C2-C3-O4-C5 114°; C3-O4-C5-O6 -1°; O4-C5-C7-Si8 -88°; C5-C7-Si8-C9 65° | 0.00 |
| 2 | C1-C2-C3-O4 -109°; C2-C3-O4-C5 101°; C3-O4-C5-O6 2°; O4-C5-C7-Si8 78°; C5-C7-Si8-C9 161° | 0.81 |
| 3 | C1-C2-C3-O4 125°; C2-C3-O4-C5 162°; C3-O4-C5-O6 -11°; O4-C5-C7-Si8 -89°; C5-C7-Si8-C9 -175° | 1.46 |
| 4 | C1-C2-C3-O4 119°; C2-C3-O4-C5 87°; C3-O4-C5-O6 -1°; O4-C5-C7-Si8 79°; C5-C7-Si8-C9 48° | 1.59 |
| 5 | C1-C2-C3-O4 -131°; C2-C3-O4-C5 164°; C3-O4-C5-O6 -12°; O4-C5-C7-Si8 -86°; C5-C7-Si8-C9 -174° | 1.62 |

CC(=O)CCOCOCC=O

| conformer | shape | relative energy (kcal/mol) |
| --- | --- | --- |
| 1 | C1-C2-C4-C5 162°; C2-C4-C5-O6 -69°; C4-C5-O6-C7 174°; C5-O6-C7-O8 -64°; O6-C7-O8-C9 -61° | 0.00 |
| 2 | C1-C2-C4-C5 -158°; C2-C4-C5-O6 84°; C4-C5-O6-C7 -70°; C5-O6-C7-O8 83°; O6-C7-O8-C9 68° | 0.14 |
| 3 | C1-C2-C4-C5 -117°; C2-C4-C5-O6 63°; C4-C5-O6-C7 -172°; C5-O6-C7-O8 -69°; O6-C7-O8-C9 -65° | 0.27 |
| 4 | C1-C2-C4-C5 180°; C2-C4-C5-O6 178°; C4-C5-O6-C7 -179°; C5-O6-C7-O8 -69°; O6-C7-O8-C9 -68° | 0.62 |
| 5 | C1-C2-C4-C5 -163°; C2-C4-C5-O6 71°; C4-C5-O6-C7 -167°; C5-O6-C7-O8 130°; O6-C7-O8-C9 -52° | 1.37 |

O=N[C@H](C[SiH3])C(F)(F)F

| conformer | shape | relative energy (kcal/mol) |
| --- | --- | --- |
| 1 | O1-N2-C3-C4 -95°; N2-C3-C4-Si5 -180°; N2-C3-C6-F7 -54° | 0.00 |
| 2 | O1-N2-C3-C4 -91°; N2-C3-C4-Si5 71°; N2-C3-C6-F7 -176° | 0.17 |
| 3 | O1-N2-C3-C4 0°; N2-C3-C4-Si5 74°; N2-C3-C6-F7 -56° | 0.81 |
| 4 | O1-N2-C3-C4 -87°; N2-C3-C4-Si5 -59°; N2-C3-C6-F7 -61° | 1.44 |
| 5 | O1-N2-C3-C4 126°; N2-C3-C4-Si5 -69°; N2-C3-C6-F7 -180° | 2.78 |

CCC(=O)N(C(C)=O)c1ccncn1

| conformer | shape | relative energy (kcal/mol) |
| --- | --- | --- |
| 1 | C1-C2-C3-O4 10°; C2-C3-N5-C6 173°; C3-N5-C6-C7 -6°; C3-N5-C9-C10 116° | 0.00 |
| 2 | C1-C2-C3-O4 6°; C2-C3-N5-C6 -7°; C3-N5-C6-C7 171°; C3-N5-C9-C10 -64° | 0.19 |
| 3 | C1-C2-C3-O4 -51°; C2-C3-N5-C6 149°; C3-N5-C6-C7 -16°; C3-N5-C9-C10 147° | 0.35 |
| 4 | C1-C2-C3-O4 -78°; C2-C3-N5-C6 -19°; C3-N5-C6-C7 164°; C3-N5-C9-C10 -55° | 0.94 |
| 5 | C1-C2-C3-O4 -118°; C2-C3-N5-C6 -158°; C3-N5-C6-C7 16°; C3-N5-C9-C10 -136° | 1.10 |

COC(=O)N1CCC[C@H]1N

| conformer | shape | relative energy (kcal/mol) |
| --- | --- | --- |
| 1 | C1-O2-C3-O4 0°; O2-C3-N5-C6 -10°; C8-C9-N10-H21 60° | 0.00 |
| 2 | C1-O2-C3-O4 1°; O2-C3-N5-C6 179°; C8-C9-N10-H21 176° | 0.81 |
| 3 | C1-O2-C3-O4 1°; O2-C3-N5-C6 176°; C8-C9-N10-H21 -56° | 2.79 |
| 4 | C1-O2-C3-O4 -2°; O2-C3-N5-C6 173°; C8-C9-N10-H21 -72° | 4.16 |

CS[C@](O)(CBr)c1occ(F)c1F

| conformer | shape | relative energy (kcal/mol) |
| --- | --- | --- |
| 1 | C1-S2-C3-O4 -60°; S2-C3-O4-H17 -174°; S2-C3-C5-Br6 176°; S2-C3-C7-O8 73° | 0.00 |
| 2 | C1-S2-C3-O4 54°; S2-C3-O4-H17 69°; S2-C3-C5-Br6 -177°; S2-C3-C7-O8 -90° | 0.74 |
| 3 | C1-S2-C3-O4 -65°; S2-C3-O4-H17 -47°; S2-C3-C5-Br6 178°; S2-C3-C7-O8 72° | 0.94 |
| 4 | C1-S2-C3-O4 -166°; S2-C3-O4-H17 70°; S2-C3-C5-Br6 178°; S2-C3-C7-O8 -82° | 1.11 |
| 5 | C1-S2-C3-O4 -68°; S2-C3-O4-H17 -58°; S2-C3-C5-Br6 63°; S2-C3-C7-O8 -105° | 1.21 |